## Vibrations (computed, isolated molecules, harmonic)

### C=C[C@@H]1CCC[C@H](Sc2nncs2)N1, C9H13N3S2

Vibrational wavenumbers, cm⁻¹: 31, 42, 70, 96, 124, 163, 183, 226, 231, 284, 292, 352, 388, 431, 457, 490, 528, 532, 590, 613, 657, 665, 759, 792, 813, 837, 868, 879, 903, 916, 946, 953, 977, 1020, 1029, 1041, 1048, 1078, 1091, 1132, 1157, 1166, 1194, 1237, 1249, 1270, 1300, 1316, 1335, 1340, 1368, 1383, 1396, 1405, 1412, 1452, 1460, 1480, 1489, 1500, 1508, 1692, 2911, 2980, 3027, 3040, 3040, 3084, 3093, 3099, 3148, 3161, 3245, 3249, 3493
Zero-point energy: 136.1 kcal/mol
Entropy at 298.15 K (vibrations below 60 cm^-1 counted as 60): 485.3 J/(mol K)
Rotational constants (GHz): 0.990, 0.326, 0.268

### CS(=O)(=O)C/C=N\CC=O, C5H9NO3S

Vibrational wavenumbers, cm⁻¹: 45, 66, 104, 130, 168, 205, 228, 245, 295, 331, 372, 434, 469, 523, 588, 668, 714, 780, 804, 860, 905, 947, 970, 978, 1026, 1077, 1095, 1156, 1198, 1256, 1257, 1351, 1354, 1380, 1407, 1423, 1454, 1464, 1466, 1493, 1711, 1780, 2946, 3016, 3061, 3087, 3089, 3111, 3152, 3168, 3175
Zero-point energy: 91.5 kcal/mol
Entropy at 298.15 K (vibrations below 60 cm^-1 counted as 60): 431.9 J/(mol K)
Rotational constants (GHz): 2.275, 0.697, 0.666

### CC(=O)Oc1cnc(CO)cn1, C7H8N2O3

Vibrational wavenumbers, cm⁻¹: 18, 27, 65, 67, 93, 166, 216, 313, 345, 398, 416, 434, 455, 533, 578, 597, 657, 684, 763, 804, 871, 910, 942, 950, 1030, 1042, 1051, 1071, 1113, 1187, 1233, 1260, 1269, 1278, 1313, 1327, 1378, 1411, 1473, 1480, 1487, 1512, 1521, 1591, 1635, 1834, 3009, 3054, 3069, 3146, 3178, 3186, 3204, 3724
Zero-point energy: 94.9 kcal/mol
Entropy at 298.15 K (vibrations below 60 cm^-1 counted as 60): 449.2 J/(mol K)
Rotational constants (GHz): 3.205, 0.444, 0.426